# Computed conformers (isolated molecules, atoms numbered as in the SMILES, hydrogens last, from a machine-learned potential, ±0.004 eV)

## CC(=O)OC(C)(C)CCO

| conformer | shape | ΔE (eV) |
| --- | --- | --- |
| 1 | C1-C2-O4-C5 180°; C2-O4-C5-C6 62°; O4-C5-C8-C9 60°; C5-C8-C9-O10 -74°; C8-C9-O10-H24 42° | 0.000 |
| 2 | C1-C2-O4-C5 175°; C2-O4-C5-C6 68°; O4-C5-C8-C9 -44°; C5-C8-C9-O10 74°; C8-C9-O10-H24 46° | 0.002 |
| 3 | C1-C2-O4-C5 -180°; C2-O4-C5-C6 60°; O4-C5-C8-C9 -62°; C5-C8-C9-O10 176°; C8-C9-O10-H24 -178° | 0.054 |
| 4 | C1-C2-O4-C5 -175°; C2-O4-C5-C6 47°; O4-C5-C8-C9 80°; C5-C8-C9-O10 -80°; C8-C9-O10-H24 80°; hydrogen bond O10-H···O3 1.88 Å | 0.056 |
| 5 | C1-C2-O4-C5 -179°; C2-O4-C5-C6 -63°; O4-C5-C8-C9 -62°; C5-C8-C9-O10 -81°; C8-C9-O10-H24 -179° | 0.062 |

## CC(=O)OC(C)(C)CCl

| conformer | shape | ΔE (eV) |
| --- | --- | --- |
| 1 | C1-C2-O4-C5 177°; C2-O4-C5-C6 -175°; O4-C5-C8-Cl9 -51° | 0.000 |
| 2 | C1-C2-O4-C5 177°; C2-O4-C5-C6 -60°; O4-C5-C8-Cl9 173° | 0.030 |
| 3 | C1-C2-O4-C5 180°; C2-O4-C5-C6 63°; O4-C5-C8-Cl9 180° | 0.034 |
| 4 | C1-C2-O4-C5 178°; C2-O4-C5-C6 66°; O4-C5-C8-Cl9 65° | 0.042 |
| 5 | C1-C2-O4-C5 176°; C2-O4-C5-C6 151°; O4-C5-C8-Cl9 65° | 0.200 |

## CC(=O)OC(C)(C)CN

| conformer | shape | ΔE (eV) |
| --- | --- | --- |
| 1 | C1-C2-O4-C5 180°; C2-O4-C5-C6 -63°; O4-C5-C8-N9 -60°; C5-C8-N9-H21 -64° | 0.000 |
| 2 | C1-C2-O4-C5 179°; C2-O4-C5-C6 63°; O4-C5-C8-N9 61°; C5-C8-N9-H21 -67° | 0.010 |
| 3 | C1-C2-O4-C5 -178°; C2-O4-C5-C6 64°; O4-C5-C8-N9 -51°; C5-C8-N9-H21 -168° | 0.027 |
| 4 | C1-C2-O4-C5 179°; C2-O4-C5-C6 -62°; O4-C5-C8-N9 -177°; C5-C8-N9-H21 83° | 0.037 |
| 5 | C1-C2-O4-C5 -180°; C2-O4-C5-C6 -63°; O4-C5-C8-N9 180°; C5-C8-N9-H21 -61° | 0.049 |

## CC(=O)OC(C)(C)CS

| conformer | shape | ΔE (eV) |
| --- | --- | --- |
| 1 | C1-C2-O4-C5 -179°; C2-O4-C5-C6 -68°; O4-C5-C8-S9 48°; C5-C8-S9-H21 -82° | 0.000 |
| 2 | C1-C2-O4-C5 -178°; C2-O4-C5-C6 58°; O4-C5-C8-S9 -175°; C5-C8-S9-H21 -80° | 0.031 |
| 3 | C1-C2-O4-C5 178°; C2-O4-C5-C6 -61°; O4-C5-C8-S9 173°; C5-C8-S9-H21 -75° | 0.034 |
| 4 | C1-C2-O4-C5 -179°; C2-O4-C5-C6 62°; O4-C5-C8-S9 -180°; C5-C8-S9-H21 -78° | 0.042 |
| 5 | C1-C2-O4-C5 178°; C2-O4-C5-C6 -59°; O4-C5-C8-S9 62°; C5-C8-S9-H21 81° | 0.058 |

## CC(=O)OCC(C)(C)C#N

| conformer | shape | ΔE (eV) |
| --- | --- | --- |
| 1 | C1-C2-O4-C5 178°; C2-O4-C5-C6 -178°; O4-C5-C6-C7 -59° | 0.000 |
| 2 | C1-C2-O4-C5 -179°; C2-O4-C5-C6 103°; O4-C5-C6-C7 -60° | 0.006 |
| 3 | C1-C2-O4-C5 -180°; C2-O4-C5-C6 -180°; O4-C5-C6-C7 -62° | 0.016 |
| 4 | C1-C2-O4-C5 179°; C2-O4-C5-C6 105°; O4-C5-C6-C7 -64° | 0.019 |
| 5 | C1-C2-O4-C5 0°; C2-O4-C5-C6 -180°; O4-C5-C6-C7 62° | 0.296 |

## CC(=O)OCC(C)(C)C(F)(F)F

| conformer | shape | ΔE (eV) |
| --- | --- | --- |
| 1 | C1-C2-O4-C5 180°; C2-O4-C5-C6 179°; O4-C5-C6-C7 -62°; C5-C6-C9-F10 60° | 0.000 |
| 2 | C1-C2-O4-C5 -179°; C2-O4-C5-C6 -106°; O4-C5-C6-C7 64°; C5-C6-C9-F10 -60° | 0.011 |
| 3 | C1-C2-O4-C5 180°; C2-O4-C5-C6 178°; O4-C5-C6-C7 56°; C5-C6-C9-F10 -171° | 0.022 |
| 4 | C1-C2-O4-C5 178°; C2-O4-C5-C6 -113°; O4-C5-C6-C7 -171°; C5-C6-C9-F10 178° | 0.038 |
| 5 | C1-C2-O4-C5 0°; C2-O4-C5-C6 -180°; O4-C5-C6-C7 62°; C5-C6-C9-F10 60° | 0.280 |